# Reaction enthalpies from bond strengths (computed, isolated molecules, 298.15 K, bond dissociation enthalpies in kcal/mol, ±0.5 kcal/mol)

CC(=O)C1NC1C=O + hydrogen, [H][H] -> CC(=O)C1CN1 + formaldehyde, C=O
Broken: C-C in CC(=O)C1NC1C=O 89.6, H-H in hydrogen, [H][H] 104.1
Formed: C-H in CC(=O)C1CN1 104.8, C-H in formaldehyde, C=O 88.1
ΔH = 193.7 - 192.9 = 0.8 kcal/mol